# Enthalpies of isomers, calculated (isolated molecules, 298.15 K)

## C5H12Si (±1.2 kJ/mol)

| isomer | enthalpy above the lowest of these (kJ/mol) |
| --- | --- |
| C=C[Si](C)(C)C | 0.0 |
| C=C(C)C[SiH2]C | 64.2 |
| C=CCCC[SiH3] | 125.3 |

## C19H15ClO2S (±1.4 kJ/mol)

| isomer | enthalpy above the lowest of these (kJ/mol) |
| --- | --- |
| Clc1c(C#C[C@@H]2CC[C@@H](Oc3ccsc3)C2)oc2ccccc12 | 0.0 |
| Clc1c(C#C[C@@H]2CC[C@H](Oc3ccsc3)C2)oc2ccccc12 | 0.7 |

## C6H3N9O4 (±1.2 kJ/mol)

| isomer | enthalpy above the lowest of these (kJ/mol) |
| --- | --- |
| N#Cc1oc(NO)nc1/C(=N/c1nn[nH]n1)[N+](=O)[O-] | 0.0 |
| N#Cc1oc(NO)nc1/C(=N\c1nn[nH]n1)[N+](=O)[O-] | 2.6 |

## C8H12N2O (±2 kJ/mol)

| isomer | enthalpy above the lowest of these (kJ/mol) |
| --- | --- |
| CC(C)c1nccc(CO)n1 | 0.0 |
| N#C[C@@H]1C[C@@H](CN)CCC1=O | 23.2 |
| CC(=O)n1ccc(N(C)C)c1 | 48.7 |
| CN(C)c1cc(C2CC2)on1 | 247.4 |

## C11H9NO2 (±3 kJ/mol)

| isomer | enthalpy above the lowest of these (kJ/mol) |
| --- | --- |
| C/C(=C\C(=O)O)c1ccc(C#N)cc1 | 0.0 |
| N#CC/C=C/c1cccc(C(=O)O)c1 | 2.9 |
| CC(=O)C(=O)Cc1ccc(C#N)cc1 | 42.7 |
| C#CCC(=O)Nc1cccc(C=O)c1 | 141.0 |

## C7H15FNOP (±2 kJ/mol)

| isomer | enthalpy above the lowest of these (kJ/mol) |
| --- | --- |
| CN(CCF)C(=O)CP(C)C | 0.0 |
| CO/C(CP(C)C)=N/CCF | 71.4 |

## C19H27N3O (±1.4 kJ/mol)

| isomer | enthalpy above the lowest of these (kJ/mol) |
| --- | --- |
| N#CCc1nc[nH]c1C[C@@H]1CCCC[C@@H]2CC[C@H]3COCC[C@@]231 | 0.0 |
| N#CCc1nc[nH]c1C[C@@H]1CCCC[C@H]2CC[C@@H]3COCC[C@]231 | 0.7 |
| N#CCc1nc[nH]c1C[C@@H]1CCCC[C@@H]2CC[C@@H]3COCC[C@@]231 | 42.0 |
| N#CCc1nc[nH]c1C[C@@H]1CCCC[C@H]2CC[C@@H]3COCC[C@@]231 | 50.8 |

## C7H10N4O4 (±3 kJ/mol)

| isomer | enthalpy above the lowest of these (kJ/mol) |
| --- | --- |
| CC(=O)NC[C@@H](Oc1cn[nH]n1)C(=O)O | 0.0 |
| CN(C)[C@@H](OC(=O)O)C(=O)c1c[nH]nn1 | 52.3 |
| CC(C)(C)c1nc([N+](=O)[O-])nn1C(=O)O | 206.9 |
| COC(=O)n1nnc(OCOC2CC2)n1 | 266.5 |
| COC(=O)C[C@@](C)(/C=N/O)c1nnno1 | 294.7 |
| CN[C@@H]1C[C@H]([N+](=O)[O-])[C@H]1Oc1nnco1 | 424.8 |